Isomers (computed, isolated molecules, 298.15 K)

C7H16NO2P (±2 kJ/mol):

isomer: enthalpy above the lowest of these (kJ/mol)
CP(C)(=O)CCCCC(N)=O: 0.0
CP(C)C[C@H](CN)CC(=O)O: 159.3
CP(C)[C@H](CN)CCC(=O)O: 168.6
COC(=O)C[C@H](CN)P(C)C: 208.2
CO/C(CCO)=N/CP(C)C: 288.6

C15H16 (±1 kJ/mol):

C#CC/C=C(\Cc1ccccc1)C1CC1: 0.0
C#CC/C=C(/Cc1ccccc1)C1CC1: 0.6

C7H12Cl2O2 (±0.9 kJ/mol):

OCC[C@H]1[C@H](O)[C@@H](Cl)C[C@@H]1Cl: 0.0
OCC[C@H]1[C@H](O)[C@H](Cl)C[C@H]1Cl: 4.9
OCC[C@H]1[C@@H](O)[C@H](Cl)C[C@H]1Cl: 7.6
OCC[C@H]1[C@H](O)[C@@H](Cl)C[C@H]1Cl: 7.6

C6H7NOS (±0.8 kJ/mol):

N[C@H]1O[C@H]1c1cccs1: 0.0
N[C@H]1O[C@@H]1c1cccs1: 2.0

C8H15N3O2 (±1 kJ/mol):

CC(=O)N[C@H]1CCC[C@H](C(N)=O)N1: 0.0
CC(=O)N[C@H]1CCC[C@@H](C(N)=O)N1: 8.1

C6H10NP (±0.8 kJ/mol):

C#C[C@H]1N[C@@H]1P(C)C: 0.0
C#C[C@H]1N[C@H]1P(C)C: 0.2